# Geometry, computed (gas phase, Å, at the energy minimum)

19
C6H8N2O2S
S -1.067 -0.915 -1.774
N 2.127 1.882 2.221
H -3.011 -0.414 -0.539
H 0.975 -1.922 -0.002
C 1.437 1.186 1.266
H -2.296 -1.993 -0.074
C -0.066 -0.128 -0.572
O -0.426 -2.145 -2.139
H 2.989 1.495 2.555
H -3.188 -1.831 -1.613
C -2.544 -1.328 -0.895
C 1.623 -0.200 1.107
C 0.860 -0.862 0.174
N 0.566 1.894 0.541
C -0.165 1.239 -0.361
H 2.356 -0.723 1.705
H 2.098 2.881 2.123
O -1.417 0.055 -2.769
H -0.850 1.831 -0.954
SMILES: CS(=O)(=O)c1ccc(N)nc1

25
C9H14BrN
H 1.666 1.003 -0.705
H -0.597 -3.277 -3.184
H -0.176 2.829 3.608
C 0.889 0.253 -0.641
H -0.709 -0.533 0.484
C -0.764 1.954 3.336
H 0.896 1.969 1.302
C -0.052 -2.344 -3.156
C 0.145 0.767 2.954
C 0.520 -1.860 -4.257
Br 0.376 -3.171 -0.475
N 0.872 -0.613 -1.739
H -1.528 1.790 4.091
H 1.047 -0.917 -4.264
C 0.090 1.253 1.483
H 1.123 0.682 3.423
H 0.453 -2.400 -5.190
C -1.206 2.016 1.859
C 0.044 0.243 0.396
H -1.375 2.988 1.401
H -0.382 -0.182 3.056
C -0.021 -1.670 -1.828
H -2.077 1.383 1.686
H 1.773 -0.792 -2.151
H -1.008 -1.371 -1.490
SMILES: C=C[C@@H](Br)N/C=C/C1CCC1